**Tautomers (calculated, gas phase, 298.15 K, machine-learned potential, ±1.6 kJ/mol)**

{"tautomer_a": "NC1CCCC1=C(O)O", "tautomer_b": "NC1CCCC1C(=O)O", "delta_h_a_to_b_kj_per_mol": -79.0, "delta_g_a_to_b_kj_per_mol": -79.7, "b_at_equilibrium": ">99"}
{"tautomer_a": "NC1CCCC1=CO", "tautomer_b": "NC1CCCC1C=O", "delta_h_a_to_b_kj_per_mol": -12.6, "delta_g_a_to_b_kj_per_mol": -17.3, "b_at_equilibrium": ">99"}